**Reaction enthalpies from bond strengths, computed (gas phase, 298.15 K, bond dissociation enthalpies in kJ/mol, from a machine-learned potential, ±1.9 kJ/mol)**

C=CC=CC=CN + C → C=CC=CC + C=CN: ΔH 38.2 kJ/mol
  broken: C-C in C=CC=CC=CN 501.1, C-H in C 438.0
  formed: C-C in C=CC=CC 428.7, C-H in C=CN 472.2